# Computed geometry of C=C[C@@H](S/C=C/CC)c1ccc(C)cc1, C14H18S (gas phase, Å, at the energy minimum)

Rotational constants (GHz): 0.546, 0.353, 0.246

33
C14H18S
C -3.852 1.756 1.296
C -2.579 1.944 0.951
C -1.727 0.884 0.322
S -1.427 1.420 -1.407
C -0.278 0.202 -1.932
C -0.386 -0.419 -3.110
C 0.634 -1.376 -3.643
C 0.028 -2.746 -3.933
C -0.443 0.658 1.080
C 0.503 1.673 1.228
C 1.670 1.451 1.945
C 1.933 0.210 2.531
C 3.215 -0.029 3.277
C 0.988 -0.799 2.378
C -0.186 -0.579 1.661
H -4.343 0.806 1.130
H -4.431 2.545 1.752
H -2.104 2.903 1.120
H -2.288 -0.051 0.282
H 0.574 0.030 -1.283
H -1.261 -0.233 -3.725
H 1.453 -1.467 -2.929
H 1.060 -0.971 -4.564
H 0.771 -3.423 -4.352
H -0.792 -2.663 -4.647
H -0.368 -3.193 -3.022
H 0.331 2.635 0.763
H 2.390 2.252 2.052
H 4.037 -0.217 2.585
H 3.131 -0.891 3.936
H 3.485 0.837 3.880
H 1.168 -1.770 2.823
H -0.908 -1.378 1.554